Calculated bond strengths of CCC(=NC)C(C)=O (isolated molecules, 298.15 K, ±1.9 kJ/mol):

bond: radicals formed | bond dissociation enthalpy (kJ/mol)
C-C: [CH3] + [CH2]C(=NC)C(C)=O | 329
C-C: [CH2]C + CN=[C]C(C)=O | 363
C-N: CCC(=[N])C(C)=O + [CH3] | 303
C-C: CC[C]=NC + C[C]=O | 335
C-C: CCC([C]=O)=NC + [CH3] | 355
C-H: [CH2]CC(=NC)C(C)=O + [H] | 424
C-H: C[CH]C(=NC)C(C)=O + [H] | 383
C-H: [CH2]N=C(CC)C(C)=O + [H] | 353
C-H: [CH2]C(=O)C(CC)=NC + [H] | 400